# Bonds broken and formed (computed, isolated molecules, 298.15 K, bond dissociation enthalpies in kcal/mol, ±0.7 kcal/mol)

CC(=O)NC1(C(=O)Nc2cccc(C)c2)CCNC(F)C1 + Cl → CCl + Cc1cccc(NC(=O)C2(NC=O)CCNC(F)C2)c1
Broken: C-C in CC(=O)NC1(C(=O)Nc2cccc(C)c2)CCNC(F)C1 88.5, Cl-H in Cl 103.0
Formed: C-Cl in CCl 83.6, C-H in Cc1cccc(NC(=O)C2(NC=O)CCNC(F)C2)c1 95.8
ΔH = 191.5 - 179.4 = 12.1 kcal/mol